## Electron affinities of radicals (computed, gas phase, 298.15 K, ±1.9 kJ/mol)

radical: anion, electron affinity (kJ/mol)
CN=C([CH]C#N)OC: CN=C([CH-]C#N)OC, 232.7
COC(=O)[CH]C(=O)OC: COC(=O)[CH-]C(=O)OC, 262.5
[O]N1CCOC(C=O)C1: O=CC1CN([O-])CCO1, 102.8
CCC[N]CC=O: CCC[N-]CC=O, 130.6
CCCN[CH]C=O: CCCN[CH-]C=O, 112.8